# Enthalpies of isomers (calculated, gas phase, 298.15 K)

## C14H21NO3S (±1.2 kJ/mol)

isomer                                              enthalpy above the lowest of these (kJ/mol)
C=C[C@@H]1CCC[C@H](C=C)[C@@H]1OC(=O)[C@@]1(O)CCNS1  0.0
C=C[C@@H]1CCC[C@H](C=C)[C@H]1OC(=O)[C@@]1(O)CCNS1   2.1
C=C[C@@H]1CCC[C@@H](C=C)C1OC(=O)[C@@]1(O)CCNS1      3.1
C=C[C@@H]1CCC[C@@H](C=C)C1OC(=O)[C@]1(O)CCNS1       6.8

## C9H14O2 (±0.9 kJ/mol)

isomer                         enthalpy above the lowest of these (kJ/mol)
COC/C=C/[C@@H]1C[C@H]1C(C)=O   0.0
COC/C=C/[C@@H]1C[C@@H]1C(C)=O  4.4
COC/C=C\[C@@H]1C[C@H]1C(C)=O   5.3
COC/C=C\[C@@H]1C[C@@H]1C(C)=O  12.3

## C7H12S (±1.5 kJ/mol)

isomer                  enthalpy above the lowest of these (kJ/mol)
C=CC/C=C/CSC            0.0
C=CCC/C=C\SC            1.8
CC/C=C/[C@@H]1C[C@H]1S  15.3

## C9H9N3O3S (±3 kJ/mol)

isomer                              enthalpy above the lowest of these (kJ/mol)
CS(=O)(=O)c1ccc2nc(C(N)=O)[nH]c2c1  0.0
N#CCNS(=O)(=O)c1cccc(C(N)=O)c1      97.2
Cc1cccc(S(=O)(=O)Nc2nnco2)c1        208.6
NS(=O)(=O)c1cc(NO)cc2ccncc12        249.4